Calculated conformers (gas phase, atoms numbered as in the SMILES, hydrogens last, from a machine-learned potential, ±0.004 eV)

CCc1c(/N=C/[C@@H]2CN[C@H]2C)cc(F)c(OC)c1O:

conformer  shape                                                                                             ΔE (eV)
1          C1-C2-C3-C4 87°; C3-C4-N5-C6 -134°; N5-C6-C7-C8 -4°; C13-C15-O16-C17 67°; C15-C18-O19-H38 -3°     0.000
2          C1-C2-C3-C4 89°; C3-C4-N5-C6 -132°; N5-C6-C7-C8 -131°; C13-C15-O16-C17 66°; C15-C18-O19-H38 -2°   0.000
3          C1-C2-C3-C4 89°; C3-C4-N5-C6 -133°; N5-C6-C7-C8 -132°; C13-C15-O16-C17 -65°; C15-C18-O19-H38 4°   0.001
4          C1-C2-C3-C4 -93°; C3-C4-N5-C6 -133°; N5-C6-C7-C8 -130°; C13-C15-O16-C17 67°; C15-C18-O19-H38 -4°  0.018
5          C1-C2-C3-C4 90°; C3-C4-N5-C6 134°; N5-C6-C7-C8 -3°; C13-C15-O16-C17 -65°; C15-C18-O19-H38 4°      0.019

CCc1c(/N=C\[C@@H]2CN[C@@H]2C)cc(F)c(OC)c1O:

conformer  shape                                                                                            ΔE (eV)
1          C1-C2-C3-C4 -90°; C3-C4-N5-C6 107°; N5-C6-C7-C8 -145°; C13-C15-O16-C17 67°; C15-C18-O19-H38 -4°  0.000
2          C1-C2-C3-C4 83°; C3-C4-N5-C6 96°; N5-C6-C7-C8 -146°; C13-C15-O16-C17 -67°; C15-C18-O19-H38 3°    0.021
3          C1-C2-C3-C4 -89°; C3-C4-N5-C6 112°; N5-C6-C7-C8 -157°; C13-C15-O16-C17 -66°; C15-C18-O19-H38 2°  0.044
4          C1-C2-C3-C4 90°; C3-C4-N5-C6 -107°; N5-C6-C7-C8 -130°; C13-C15-O16-C17 -67°; C15-C18-O19-H38 4°  0.059

CCc1c(/N=C\[C@@H]2CN[C@H]2C)cc(F)c(OC)c1O:

conformer  shape                                                                                            ΔE (eV)
1          C1-C2-C3-C4 -85°; C3-C4-N5-C6 -99°; N5-C6-C7-C8 -133°; C13-C15-O16-C17 67°; C15-C18-O19-H38 -4°  0.000
2          C1-C2-C3-C4 82°; C3-C4-N5-C6 94°; N5-C6-C7-C8 -137°; C13-C15-O16-C17 66°; C15-C18-O19-H38 -3°    0.007
3          C1-C2-C3-C4 86°; C3-C4-N5-C6 84°; N5-C6-C7-C8 -119°; C13-C15-O16-C17 64°; C15-C18-O19-H38 -2°    0.012
4          C1-C2-C3-C4 -83°; C3-C4-N5-C6 -86°; N5-C6-C7-C8 -143°; C13-C15-O16-C17 67°; C15-C18-O19-H38 -3°  0.033
5          C1-C2-C3-C4 -85°; C3-C4-N5-C6 -83°; N5-C6-C7-C8 -143°; C13-C15-O16-C17 -64°; C15-C18-O19-H38 3°  0.042

CCc1c(NC(C)=O)cnnc1/N=C/[C@@H]1CCCCNC1:

conformer  shape                                                                                               ΔE (eV)
1          C1-C2-C3-C4 83°; C3-C4-N5-C6 176°; C4-N5-C6-C7 -177°; N11-C12-N13-C14 40°; N13-C14-C15-C16 -107°    0.000
2          C1-C2-C3-C4 85°; C3-C4-N5-C6 177°; C4-N5-C6-C7 -178°; N11-C12-N13-C14 -37°; N13-C14-C15-C16 -126°   0.026
3          C1-C2-C3-C4 84°; C3-C4-N5-C6 176°; C4-N5-C6-C7 -177°; N11-C12-N13-C14 -37°; N13-C14-C15-C16 20°     0.054
4          C1-C2-C3-C4 84°; C3-C4-N5-C6 174°; C4-N5-C6-C7 -177°; N11-C12-N13-C14 37°; N13-C14-C15-C16 127°     0.057
5          C1-C2-C3-C4 -84°; C3-C4-N5-C6 -175°; C4-N5-C6-C7 178°; N11-C12-N13-C14 -35°; N13-C14-C15-C16 -114°  0.063

CCc1c(N[C@@H]2CCCCO2)ccc2cnoc12:

conformer  shape                                                                         ΔE (eV)
1          C1-C2-C3-C4 83°; C3-C4-N5-C6 -172°; C4-N5-C6-C7 -173°; N5 on C6 equatorial    0.000
2          C1-C2-C3-C4 -78°; C3-C4-N5-C6 -169°; C4-N5-C6-C7 -175°; N5 on C6 equatorial   0.005
3          C1-C2-C3-C4 -170°; C3-C4-N5-C6 -174°; C4-N5-C6-C7 -173°; N5 on C6 equatorial  0.091
4          C1-C2-C3-C4 67°; C3-C4-N5-C6 43°; C4-N5-C6-C7 170°; N5 on C6 equatorial       0.127
5          C1-C2-C3-C4 89°; C3-C4-N5-C6 101°; C4-N5-C6-C7 57°; N5 on C6 equatorial       0.145

CCc1c(NN)cnnc1/C=N\O:

conformer  shape                                                                                                ΔE (eV)
1          C1-C2-C3-C4 74°; C3-C4-N5-N6 160°; C4-N5-N6-H20 82°; N9-C10-C11-N12 120°; C11-N12-O13-H24 -176°      0.000
2          C1-C2-C3-C4 -74°; C3-C4-N5-N6 -163°; C4-N5-N6-H20 -145°; N9-C10-C11-N12 -120°; C11-N12-O13-H24 176°  0.029
3          C1-C2-C3-C4 -69°; C3-C4-N5-N6 -163°; C4-N5-N6-H20 96°; N9-C10-C11-N12 124°; C11-N12-O13-H24 -176°    0.035